Bond dissociation enthalpies, computed (isolated molecules, 298.15 K, machine-learned potential, ±2 kJ/mol):

N#CC(CC(F)F)[N+](=O)[O-]

| bond | radicals formed | bond dissociation enthalpy (kJ/mol) |
| --- | --- | --- |
| C-F | N#CC(C[CH]F)[N+](=O)[O-] + [F] | 500.3 |
| C-C | [C]#N + O=[N+]([O-])[CH]CC(F)F | 448.2 |
| C-H | N#CC([CH]C(F)F)[N+](=O)[O-] + [H] | 429.3 |
| C-H | N#CC(C[C](F)F)[N+](=O)[O-] + [H] | 427.5 |
| C-C | [CH2]C(C#N)[N+](=O)[O-] + F[CH]F | 395.6 |
| C-H | N#C[C](CC(F)F)[N+](=O)[O-] + [H] | 377.5 |
| C-C | N#C[CH][N+](=O)[O-] + [CH2]C(F)F | 351.8 |
| C-N | N#C[CH]CC(F)F + O=[N+][O-] | 185.0 |

COC(=O)c1cccc(C=CCC(C)C)c1

| bond | radicals formed | bond dissociation enthalpy (kJ/mol) |
| --- | --- | --- |
| C-C | COC(=O)c1c[c]ccc1 + [CH]=CCC(C)C | 490.6 |
| C-H | COC(=O)c1[c]ccc(C=CCC(C)C)c1 + [H] | 477.1 |
| C-H | COC(=O)c1[c]c(C=CCC(C)C)ccc1 + [H] | 472.8 |
| C-H | COC(=O)c1c[c]cc(C=CCC(C)C)c1 + [H] | 472.1 |
| C-H | COC(=O)c1cc[c]c(C=CCC(C)C)c1 + [H] | 469.1 |
| C-H | COC(=O)c1cccc(C=[C]CC(C)C)c1 + [H] | 451.7 |
| C-C | CO[C]=O + CC(C)CC=Cc1c[c]ccc1 | 450.9 |
| C-H | COC(=O)c1cccc([C]=CCC(C)C)c1 + [H] | 436.8 |
| C-H | [CH2]C(C)CC=Cc1cccc(C(=O)OC)c1 + [H] | 425.4 |
| C-C | [CH]=Cc1cccc(C(=O)OC)c1 + [CH2]C(C)C | 424.9 |
| C-O | C[O] + CC(C)CC=Cc1cccc([C]=O)c1 | 420.3 |
| C-H | [CH2]OC(=O)c1cccc(C=CCC(C)C)c1 + [H] | 414.7 |
| C-H | COC(=O)c1cccc(C=CC[C](C)C)c1 + [H] | 406.7 |
| C-C | C[CH]CC=Cc1cccc(C(=O)OC)c1 + [CH3] | 372.0 |
| C-O | [CH3] + CC(C)CC=Cc1cccc(C([O])=O)c1 | 365.4 |
| C-H | COC(=O)c1cccc(C=C[CH]C(C)C)c1 + [H] | 342.0 |
| C-C | [CH2]C=Cc1cccc(C(=O)OC)c1 + C[CH]C | 290.2 |

C[Si](C)(C)N1CNCC(OC(F)(F)F)(OC(F)(F)F)C1

| bond | radicals formed | bond dissociation enthalpy (kJ/mol) |
| --- | --- | --- |
| C-F | C[Si](C)(C)N1CNCC(O[C](F)F)(OC(F)(F)F)C1 + [F] | 517.2 |
| C-H | [CH2][Si](C)(C)N1CNCC(OC(F)(F)F)(OC(F)(F)F)C1 + [H] | 422.6 |
| N-Si | C[Si](C)C + FC(F)(F)OC1(OC(F)(F)F)C[N]CNC1 | 422.0 |
| C-O | C[Si](C)(C)N1CNC[C](OC(F)(F)F)C1 + [O]C(F)(F)F | 412.2 |
| N-H | C[Si](C)(C)N1C[N]CC(OC(F)(F)F)(OC(F)(F)F)C1 + [H] | 402.9 |
| C-Si | [CH3] + C[Si](C)N1CNCC(OC(F)(F)F)(OC(F)(F)F)C1 | 386.6 |
| C-H | C[Si](C)(C)N1CN[CH]C(OC(F)(F)F)(OC(F)(F)F)C1 + [H] | 378.0 |
| C-H | C[Si](C)(C)N1[CH]NCC(OC(F)(F)F)(OC(F)(F)F)C1 + [H] | 377.9 |
| C-H | C[Si](C)(C)N1[CH]C(OC(F)(F)F)(OC(F)(F)F)CNC1 + [H] | 367.2 |
| C-O | C[Si](C)(C)N1CNCC([O])(OC(F)(F)F)C1 + F[C](F)F | 353.4 |

COCS(=O)(=O)NCC#N

| bond | radicals formed | bond dissociation enthalpy (kJ/mol) |
| --- | --- | --- |
| C-C | [CH2]NS(=O)(=O)COC + [C]#N | 464.3 |
| N-H | COCS(=O)(=O)[N]CC#N + [H] | 433.2 |
| C-H | [CH2]OCS(=O)(=O)NCC#N + [H] | 412.4 |
| C-H | CO[CH]S(=O)(=O)NCC#N + [H] | 390.3 |
| C-H | COCS(=O)(=O)N[CH]C#N + [H] | 364.3 |
| C-O | [CH3] + N#CCNS(=O)(=O)C[O] | 357.5 |
| C-O | C[O] + [CH2]S(=O)(=O)NCC#N | 357.5 |
| C-N | COCS([NH])(=O)=O + [CH2]C#N | 329.2 |
| N-S | COC[S](=O)=O + N#CC[NH] | 303.9 |
| C-S | [CH2]OC + N#CCN[S](=O)=O | 293.9 |

CC(=O)CC(O)CN(C)C

| bond | radicals formed | bond dissociation enthalpy (kJ/mol) |
| --- | --- | --- |
| O-H | CC(=O)CC([O])CN(C)C + [H] | 439.4 |
| C-O | CC(=O)C[CH]CN(C)C + [OH] | 405.3 |
| C-H | [CH2]C(=O)CC(O)CN(C)C + [H] | 403.1 |
| C-H | CC(=O)CC(O)[CH]N(C)C + [H] | 393.9 |
| C-H | [CH2]N(C)CC(O)CC(C)=O + [H] | 388.4 |
| C-H | CC(=O)[CH]C(O)CN(C)C + [H] | 387.5 |
| C-H | CC(=O)C[C](O)CN(C)C + [H] | 382.9 |
| C-C | [CH3] + CN(C)CC(O)C[C]=O | 354.7 |
| C-C | C[C]=O + [CH2]C(O)CN(C)C | 354.2 |
| C-N | [CH2]C(O)CC(C)=O + C[N]C | 336.7 |
| C-C | [CH2]C(C)=O + CN(C)C[CH]O | 335.0 |
| C-N | C[N]CC(O)CC(C)=O + [CH3] | 327.4 |
| C-C | CC(=O)C[CH]O + [CH2]N(C)C | 327.3 |